## Conformers, computed (isolated molecules, atoms numbered as in the SMILES, hydrogens last, from a machine-learned potential, ±0.1 kcal/mol)

### CS[C@@H]1[C@@H]2CN(C(C)C)CS[C@@H]2[C@@H]2CCN[C@@H]21

conformer: shape, energy above the lowest (kcal/mol)
1: C1-S2-C3-C4 -72°; C5-N6-C7-C8 -52°; C3 on C4 equatorial; C7 on N6 equatorial; C13 on C12 axial, 0.00
2: C1-S2-C3-C4 -162°; C5-N6-C7-C8 166°; C3 on C4 equatorial; C7 on N6 equatorial; C13 on C12 axial, 0.89
3: C1-S2-C3-C4 -69°; C5-N6-C7-C8 -68°, 1.70
4: C1-S2-C3-C4 -162°; C5-N6-C7-C8 48°; C3 on C4 equatorial; C7 on N6 equatorial; C13 on C12 axial, 1.98
5: C1-S2-C3-C4 64°; C5-N6-C7-C8 165°; C3 on C4 equatorial; C7 on N6 equatorial; C13 on C12 axial, 3.20

### CS[C@@H]1[C@@H]2CN(C(C)C)CS[C@H]2[C@H]2CCN[C@H]21

1: C1-S2-C3-C4 -174°; C5-N6-C7-C8 162°; C3 on C4 equatorial; C7 on N6 equatorial; C13 on C12 equatorial, 0.00
2: C1-S2-C3-C4 -173°; C5-N6-C7-C8 -56°; C3 on C4 equatorial; C7 on N6 equatorial; C13 on C12 equatorial, 0.02
3: C1-S2-C3-C4 -174°; C5-N6-C7-C8 -57°; C3 on C4 equatorial; C7 on N6 equatorial; C13 on C12 equatorial, 0.46
4: C1-S2-C3-C4 -87°; C5-N6-C7-C8 162°; C3 on C4 equatorial; C7 on N6 equatorial; C13 on C12 equatorial, 1.21
5: C1-S2-C3-C4 -173°; C5-N6-C7-C8 45°; C3 on C4 equatorial; C7 on N6 equatorial; C13 on C12 equatorial, 1.50

### CS[C@@H]1[C@H]2CN(C(C)C)CS[C@@H]2[C@@H]2CCN[C@H]21

1: C1-S2-C3-C4 177°; C5-N6-C7-C8 167°; C3 on C4 equatorial; C7 on N6 axial; C13 on C12 equatorial, 0.00
2: C1-S2-C3-C4 74°; C5-N6-C7-C8 168°; C3 on C4 equatorial; C7 on N6 axial; C13 on C12 equatorial, 0.94
3: C1-S2-C3-C4 178°; C5-N6-C7-C8 56°; C3 on C4 equatorial; C7 on N6 equatorial; C13 on C12 equatorial, 1.85
4: C1-S2-C3-C4 178°; C5-N6-C7-C8 -160°; C3 on C4 equatorial; C7 on N6 equatorial; C13 on C12 equatorial, 1.90
5: C1-S2-C3-C4 -91°; C5-N6-C7-C8 165°; C3 on C4 equatorial; C7 on N6 axial; C13 on C12 equatorial, 2.26

### CS[C@@H]1[C@H]2CN(C(C)C)CS[C@@H]2[C@H]2CCN[C@@H]21

1: C1-S2-C3-C4 -166°; C5-N6-C7-C8 -54°; C3 on C4 equatorial; C7 on N6 axial; C13 on C12 equatorial, 0.00
2: C1-S2-C3-C4 -166°; C5-N6-C7-C8 74°; C3 on C4 equatorial; C7 on N6 equatorial; C13 on C12 equatorial, 0.51
3: C1-S2-C3-C4 -166°; C5-N6-C7-C8 147°; C3 on C4 equatorial; C7 on N6 axial; C13 on C12 equatorial, 0.97
4: C1-S2-C3-C4 -58°; C5-N6-C7-C8 66°; C3 on C4 equatorial; C7 on N6 axial; C13 on C12 equatorial, 1.71
5: C1-S2-C3-C4 -57°; C5-N6-C7-C8 -70°; C3 on C4 equatorial; C7 on N6 equatorial; C13 on C12 equatorial, 3.17